## Computed enthalpies of isomers of C5H7ClOS (gas phase, 298.15 K, machine-learned potential, ±0.008 eV)

isomer                enthalpy above the lowest of these (eV)
C=C[C@@H](S)O/C=C/Cl  0.045
C=C[C@@H](S)O/C=C\Cl  0.000